## Conformers (computed, gas phase, atoms numbered as in the SMILES, hydrogens last, from a machine-learned potential, ±0.004 eV)

### FC(F)(F)[C@@H]1CCC[C@@H]2CCCC[C@H]2O1

{"conformer": "1", "shape": "F1-C2-C5-C6 -180°; C8 on C9 equatorial; O15 on C14 equatorial", "delta_e_ev": 0.000}
{"conformer": "2", "shape": "F1-C2-C5-C6 -176°; C8 on C9 equatorial; O15 on C14 equatorial", "delta_e_ev": 0.101}
{"conformer": "3", "shape": "F1-C2-C5-C6 -55°", "delta_e_ev": 0.210}
{"conformer": "4", "shape": "F1-C2-C5-C6 59°", "delta_e_ev": 0.216}
{"conformer": "5", "shape": "F1-C2-C5-C6 56°", "delta_e_ev": 0.285}

### FC(F)(F)[C@@H]1CCC[C@H]2CCCC[C@H]2O1

{"conformer": "1", "shape": "F1-C2-C5-C6 63°; C8 on C9 equatorial; O15 on C14 axial", "delta_e_ev": 0.000}
{"conformer": "2", "shape": "F1-C2-C5-C6 63°", "delta_e_ev": 0.221}
{"conformer": "3", "shape": "F1-C2-C5-C6 62°", "delta_e_ev": 0.265}
{"conformer": "4", "shape": "F1-C2-C5-C6 -175°", "delta_e_ev": 0.324}

### CC(=O)C/C=C/[C@@H](O)NC(C)=O

{"conformer": "1", "shape": "C1-C2-C4-C5 171°; C2-C4-C5-C6 117°; C5-C6-C7-O8 -10°; C6-C7-O8-H21 -176°; C6-C7-N9-C10 177°; hydrogen bond O8-H···O12 2.21 Å", "delta_e_ev": 0.000}
{"conformer": "2", "shape": "C1-C2-C4-C5 -82°; C2-C4-C5-C6 115°; C5-C6-C7-O8 1°; C6-C7-O8-H21 -173°; C6-C7-N9-C10 176°; hydrogen bond O8-H···O12 2.23 Å", "delta_e_ev": 0.021}
{"conformer": "3", "shape": "C1-C2-C4-C5 -142°; C2-C4-C5-C6 7°; C5-C6-C7-O8 1°; C6-C7-O8-H21 -176°; C6-C7-N9-C10 178°; hydrogen bond O8-H···O12 2.16 Å", "delta_e_ev": 0.050}
{"conformer": "4", "shape": "C1-C2-C4-C5 63°; C2-C4-C5-C6 104°; C5-C6-C7-O8 -151°; C6-C7-O8-H21 -170°; C6-C7-N9-C10 177°; hydrogen bond O8-H···O12 2.28 Å", "delta_e_ev": 0.080}
{"conformer": "5", "shape": "C1-C2-C4-C5 119°; C2-C4-C5-C6 -120°; C5-C6-C7-O8 117°; C6-C7-O8-H21 66°; C6-C7-N9-C10 -73°; hydrogen bond O8-H···O12 2.05 Å", "delta_e_ev": 0.091}

### C[C@@](C[C@H](O)OC(=O)c1ccccc1)(CS(C)(=O)=O)c1ncc[nH]1

{"conformer": "1", "shape": "C1-C2-C3-C4 -179°; C2-C3-C4-O5 -74°; C3-C4-O5-H31 -27°; C3-C4-O6-C7 -80°; C4-O6-C7-O8 3°; hydrogen bond O5-H···O19 1.87 Å; hydrogen bond N24-H···O8 1.93 Å", "delta_e_ev": 0.000}
{"conformer": "2", "shape": "C1-C2-C3-C4 -37°; C2-C3-C4-O5 -69°; C3-C4-O5-H31 177°; C3-C4-O6-C7 -176°; C4-O6-C7-O8 -4°; hydrogen bond O5-H···O8 2.05 Å; hydrogen bond N24-H···O5 1.94 Å", "delta_e_ev": 0.129}
{"conformer": "3", "shape": "C1-C2-C3-C4 -158°; C2-C3-C4-O5 -166°; C3-C4-O5-H31 172°; C3-C4-O6-C7 -175°; C4-O6-C7-O8 -3°; hydrogen bond O5-H···O8 2.19 Å; hydrogen bond N24-H···O18 1.86 Å", "delta_e_ev": 0.214}
{"conformer": "4", "shape": "C1-C2-C3-C4 68°; C2-C3-C4-O5 -151°; C3-C4-O5-H31 -61°; C3-C4-O6-C7 72°; C4-O6-C7-O8 1°; hydrogen bond O5-H···O8 2.00 Å", "delta_e_ev": 0.226}
{"conformer": "5", "shape": "C1-C2-C3-C4 48°; C2-C3-C4-O5 48°; C3-C4-O5-H31 172°; C3-C4-O6-C7 -172°; C4-O6-C7-O8 -3°; hydrogen bond O5-H···O8 2.07 Å; hydrogen bond N24-H···O18 1.86 Å", "delta_e_ev": 0.230}

### CO[C@H]1CC[C@H](C(F)F)CC1

{"conformer": "1", "shape": "C1-O2-C3-C4 74°; C5-C6-C7-F8 59°; O2 on C3 equatorial; C7 on C6 equatorial", "delta_e_ev": 0.000}
{"conformer": "2", "shape": "C1-O2-C3-C4 169°; C5-C6-C7-F8 177°; O2 on C3 axial; C7 on C6 axial", "delta_e_ev": 0.061}
{"conformer": "3", "shape": "C1-O2-C3-C4 -69°; C5-C6-C7-F8 177°; O2 on C3 equatorial; C7 on C6 equatorial", "delta_e_ev": 0.104}
{"conformer": "4", "shape": "C1-O2-C3-C4 173°; C5-C6-C7-F8 -62°", "delta_e_ev": 0.209}
{"conformer": "5", "shape": "C1-O2-C3-C4 158°; C5-C6-C7-F8 54°", "delta_e_ev": 0.225}

### Cc1cc(CCCc2ncon2)nc(CCO)c1C

{"conformer": "1", "shape": "C3-C4-C5-C6 106°; C4-C5-C6-C7 -64°; C5-C6-C7-C8 -64°; C6-C7-C8-N9 -68°; N13-C14-C15-C16 -14°; hydrogen bond O17-H···N13 2.02 Å", "delta_e_ev": 0.000}
{"conformer": "2", "shape": "C3-C4-C5-C6 69°; C4-C5-C6-C7 50°; C5-C6-C7-C8 -83°; C6-C7-C8-N9 -53°; N13-C14-C15-C16 103°; hydrogen bond O17-H···N12 2.01 Å", "delta_e_ev": 0.018}
{"conformer": "3", "shape": "C3-C4-C5-C6 88°; C4-C5-C6-C7 55°; C5-C6-C7-C8 60°; C6-C7-C8-N9 41°; N13-C14-C15-C16 100°; hydrogen bond O17-H···N12 2.05 Å", "delta_e_ev": 0.033}
{"conformer": "4", "shape": "C3-C4-C5-C6 125°; C4-C5-C6-C7 -59°; C5-C6-C7-C8 -177°; C6-C7-C8-N9 64°; N13-C14-C15-C16 13°; hydrogen bond O17-H···N13 2.04 Å", "delta_e_ev": 0.054}
{"conformer": "5", "shape": "C3-C4-C5-C6 99°; C4-C5-C6-C7 177°; C5-C6-C7-C8 62°; C6-C7-C8-N9 58°; N13-C14-C15-C16 -13°; hydrogen bond O17-H···N13 2.03 Å", "delta_e_ev": 0.054}